Weakest bonds of unstable molecules, computed (isolated molecules, 298.15 K, ±0.5 kcal/mol)

molecule	weakest bond	bond dissociation enthalpy (kcal/mol)
O=C1CC(c2ccccc2)CN1[N+](=O)[O-]	N-N	46.5
CC#CC(C)OO	O-O	46.8
N#Cc1ccc(OO)cc1	O-O	24.3
O=C(C[N+](=O)[O-])OO[N+](=O)[O-]	N-O	27.9
Cc1ccc(CCOO)cc1	O-O	43.9
O=C(OO)C1CC(F)CO1	O-O	45.9
COOC(=O)Cc1cccs1	O-O	36.6